Geometry and vibrations (calculated, gas phase, Å, at the energy minimum)

CS(=O)(=O)c1ccc(OC(F)(F)F)cc1, C8H7F3O3S

Harmonic vibrations (cm^-1): 21, 40, 65, 102, 106, 173, 199, 218, 243, 308, 340, 344, 410, 416, 435, 441, 492, 527, 546, 571, 626, 630, 691, 719, 727, 783, 830, 838, 856, 946, 972, 975, 979, 992, 1036, 1122, 1131, 1189, 1204, 1220, 1252, 1260, 1301, 1334, 1341, 1352, 1382, 1447, 1460, 1462, 1536, 1635, 1649, 3060, 3167, 3176, 3207, 3208, 3221, 3244
Zero-point energy: 390 kJ/mol
Entropy at 298.15 K (vibrations below 60 cm^-1 counted as 60): 487.1 J/(mol K)
Rotational constants (GHz): 1.703, 0.223, 0.214

22
CS(=O)(=O)c1ccc(OC(F)(F)F)cc1 C8H7F3O3S
H 1.3605 0.8430 -2.3460
H -1.5670 -0.4681 1.4149
F -1.9177 3.6426 -0.9432
O 0.2403 -3.6318 -0.5477
H -1.5117 1.8826 0.6605
C -0.5972 3.7991 -0.8715
C -0.0517 1.4874 -0.8810
C -0.8861 1.1508 0.1774
C 0.7386 0.5371 -1.5181
C 1.1329 -2.8469 1.7543
H 2.0765 -2.5950 1.2790
C -0.1182 -1.1227 -0.0170
C -0.9126 -0.1713 0.6078
S -0.1548 -2.7936 0.5451
H 1.2912 -1.5389 -1.5784
O -1.3987 -3.0046 1.2239
H 1.1527 -3.8697 2.1245
F -0.2868 3.9961 0.4088
F -0.2658 4.8755 -1.5536
C 0.7046 -0.7774 -1.0856
H 0.8952 -2.1546 2.5567
O 0.0758 2.7605 -1.4108

CS(=O)(=O)c1ccc(OS(=O)(=O)O)cc1, C7H8O6S2

Harmonic vibrations (cm^-1): 20, 42, 44, 66, 117, 160, 200, 217, 252, 281, 314, 338, 352, 387, 418, 421, 467, 476, 484, 538, 549, 560, 598, 640, 671, 734, 764, 805, 841, 865, 877, 910, 974, 976, 980, 992, 1037, 1116, 1118, 1175, 1180, 1193, 1216, 1252, 1320, 1323, 1353, 1383, 1431, 1459, 1462, 1490, 1527, 1636, 1639, 3060, 3166, 3176, 3208, 3209, 3221, 3229, 3784
Zero-point energy: 417 kJ/mol
Entropy at 298.15 K (vibrations below 60 cm^-1 counted as 60): 501.5 J/(mol K)
Rotational constants (GHz): 1.568, 0.210, 0.205

23
CS(=O)(=O)c1ccc(OS(=O)(=O)O)cc1 C7H8O6S2
H 2.2551 2.5016 -3.1186
C 1.2751 1.0112 0.0207
H 2.4370 -0.5659 0.8826
S -2.3707 -1.0943 1.6053
C 0.0311 1.5775 -0.2019
C 0.3190 -0.8138 1.2180
C -2.7665 -2.2310 0.3122
H -1.9357 -2.9176 0.1770
H -2.9746 -1.6755 -0.5979
C -1.0944 0.9289 0.2906
H -3.6536 -2.7649 0.6462
O 3.1946 -0.2032 -1.7273
C -0.9384 -0.2630 0.9887
O -3.4317 -0.1353 1.6865
H -0.0460 2.5111 -0.7385
S 3.1356 1.2046 -1.7350
O 4.2696 2.0349 -1.8532
O 2.4016 1.7143 -0.4271
O 2.0987 1.5848 -2.8587
H -2.0822 1.3454 0.1580
O -1.9769 -1.8569 2.7519
H 0.4079 -1.7233 1.7943
C 1.4457 -0.1695 0.7264

CS(=O)(=O)c1ccc(S(C)(=O)=O)cc1, C8H10O4S2

Harmonic vibrations (cm^-1): 25, 50, 53, 118, 131, 194, 208, 213, 226, 230, 309, 321, 346, 394, 400, 407, 451, 459, 512, 538, 556, 584, 634, 722, 746, 772, 807, 864, 867, 972, 975, 976, 978, 993, 1005, 1037, 1110, 1118, 1119, 1191, 1194, 1195, 1321, 1323, 1353, 1353, 1383, 1385, 1418, 1459, 1459, 1461, 1462, 1515, 1618, 1635, 3060, 3060, 3166, 3166, 3176, 3177, 3203, 3204, 3216, 3217
Zero-point energy: 465 kJ/mol
Entropy at 298.15 K (vibrations below 60 cm^-1 counted as 60): 486.4 J/(mol K)
Rotational constants (GHz): 1.652, 0.250, 0.240

24
CS(=O)(=O)c1ccc(S(C)(=O)=O)cc1 C8H10O4S2
C 0.6743 2.7314 2.7540
S 0.0462 -1.1341 -2.9314
C 0.0243 -0.4884 -1.2822
C -0.0180 0.4910 1.2768
C -1.1087 0.7254 0.4456
H -0.6917 -3.1717 -3.7402
H 0.0534 3.3277 2.0917
C 1.0940 -0.2251 0.8457
H 1.9142 -0.4003 1.5267
C -1.0862 0.2310 -0.8523
H 0.6884 3.1600 3.7539
S -0.0420 1.1269 2.9297
H 1.6845 2.6294 2.3681
O 0.8513 0.3298 3.7157
H -0.0799 -3.3231 -2.0679
H -1.9067 0.4058 -1.5332
H -1.9607 1.2729 0.8220
O -1.4116 1.2949 3.3128
H -1.7011 -2.6138 -2.3746
O 1.4152 -1.3187 -3.3091
O -0.8363 -0.3330 -3.7253
H 1.9679 -1.2679 -0.8286
C 1.1161 -0.7202 -0.4519
C -0.6870 -2.7299 -2.7459

C[S@@](=O)c1ccc(-c2ccc(F)cc2)cc1, C13H11FOS

Harmonic vibrations (cm^-1): 40, 41, 70, 74, 115, 168, 205, 218, 235, 285, 332, 365, 400, 409, 415, 425, 444, 495, 526, 559, 606, 636, 648, 691, 725, 745, 753, 831, 835, 840, 858, 873, 951, 961, 971, 976, 979, 1000, 1024, 1035, 1042, 1096, 1114, 1122, 1130, 1178, 1199, 1268, 1289, 1312, 1316, 1328, 1329, 1332, 1416, 1448, 1452, 1469, 1524, 1560, 1608, 1640, 1646, 1659, 3043, 3153, 3157, 3171, 3184, 3190, 3192, 3194, 3201, 3217, 3217
Zero-point energy: 539 kJ/mol
Entropy at 298.15 K (vibrations below 60 cm^-1 counted as 60): 496.9 J/(mol K)
Rotational constants (GHz): 2.003, 0.169, 0.163

27
C[S@@](=O)c1ccc(-c2ccc(F)cc2)cc1 C13H11FOS
C 0.7264 -4.2998 -1.3727
C 0.0704 -0.0022 1.3046
C 0.0280 2.3449 0.8304
H 0.5814 0.5751 -1.9934
C -0.3621 -2.6937 0.0098
C 0.4114 0.7789 -0.9452
H -2.4505 3.5223 1.2763
C 1.4062 -2.0188 -1.4685
S -0.1335 4.0257 1.4244
C -0.2319 -4.0084 -0.4195
O -0.2326 3.9578 2.9001
C 0.4509 -1.6816 -0.5066
H -0.2275 1.5455 2.7897
C 0.2827 2.0910 -0.5131
H -1.1214 -2.4482 0.7391
H -2.1098 5.2734 1.1267
F 0.8601 -5.5675 -1.7929
C -0.0661 1.3084 1.7468
H -1.8193 4.1917 -0.2660
H -0.8620 -4.7957 -0.0337
H 2.0608 -1.2534 -1.8615
C -1.8108 4.2741 0.8192
H 0.0203 -0.8136 2.0180
H 2.2947 -3.5998 -2.6429
C 1.5520 -3.3283 -1.9079
C 0.3052 -0.2855 -0.0430
H 0.3769 2.9073 -1.2182

C[S@@](=O)c1ccc(-c2ccc(N)cc2)cc1, C13H13NOS

Harmonic vibrations (cm^-1): 39, 41, 69, 74, 120, 158, 196, 223, 246, 269, 285, 329, 366, 380, 410, 413, 419, 444, 486, 525, 555, 601, 627, 638, 653, 691, 728, 747, 757, 830, 830, 845, 852, 870, 950, 957, 970, 974, 976, 998, 1020, 1034, 1045, 1091, 1096, 1122, 1129, 1147, 1195, 1204, 1290, 1310, 1317, 1320, 1328, 1333, 1358, 1421, 1452, 1469, 1469, 1524, 1566, 1605, 1630, 1645, 1657, 1674, 3043, 3153, 3157, 3167, 3171, 3172, 3183, 3188, 3191, 3192, 3199, 3570, 3674
Zero-point energy: 604 kJ/mol
Entropy at 298.15 K (vibrations below 60 cm^-1 counted as 60): 505.8 J/(mol K)
Rotational constants (GHz): 1.999, 0.174, 0.165

29
C[S@@](=O)c1ccc(-c2ccc(N)cc2)cc1 C13H13NOS
H 1.9023 -0.6628 3.9711
H -1.6896 0.1326 1.3339
C -2.3022 0.9210 -0.5582
H -1.7202 3.7891 -2.6360
H -3.2705 1.2446 -0.1968
C -2.7743 3.5731 -2.4752
H -0.5003 0.7911 -3.4222
C 0.7754 -0.8228 0.7640
C -1.4099 0.2986 0.3025
H 3.7342 -3.6504 3.1410
C 1.5525 -1.9049 0.3433
H 3.2765 -2.6160 4.3599
N 3.4941 -2.7037 3.3818
H 3.0176 -3.3806 0.8575
C 2.5671 -2.1074 2.5275
H -3.3985 4.2255 -3.0809
C -1.9501 1.1047 -1.8913
H -3.0377 3.6627 -1.4231
C 0.9180 -0.3968 2.0869
S -3.0862 1.8883 -3.0288
H 0.3482 0.4531 2.4380
O -2.4940 1.7841 -4.3824
C 0.1534 0.0264 -1.5044
H 1.1153 -0.3052 -1.8711
C -0.7333 0.6486 -2.3755
C -0.1671 -0.1557 -0.1558
C 2.4333 -2.5389 1.2063
H 1.4477 -2.2756 -0.6674
C 1.7985 -1.0230 2.9556

C[S@@](=O)c1ccc(-c2ccc([N+](=O)[O-])cc2)cc1, C13H11NO3S

Harmonic vibrations (cm^-1): 34, 36, 54, 56, 80, 108, 147, 178, 209, 232, 236, 285, 329, 350, 380, 410, 421, 426, 458, 504, 532, 537, 559, 633, 644, 688, 702, 705, 736, 770, 777, 841, 852, 863, 868, 886, 951, 971, 977, 988, 999, 1001, 1023, 1035, 1042, 1096, 1122, 1124, 1132, 1135, 1196, 1205, 1294, 1314, 1322, 1329, 1331, 1343, 1385, 1414, 1446, 1451, 1470, 1519, 1547, 1582, 1611, 1643, 1651, 1652, 3043, 3153, 3158, 3172, 3185, 3192, 3196, 3197, 3201, 3234, 3234
Zero-point energy: 567 kJ/mol
Entropy at 298.15 K (vibrations below 60 cm^-1 counted as 60): 534.5 J/(mol K)
Rotational constants (GHz): 1.739, 0.124, 0.118

29
C[S@@](=O)c1ccc(-c2ccc([N+](=O)[O-])cc2)cc1 C13H11NO3S
C 1.7620 0.6776 4.8114
C -0.1427 -0.1999 0.1502
C -0.3260 -0.1220 -1.3141
C -0.8748 0.3544 2.3930
C -1.6054 -0.1844 -1.8755
H 1.9173 -1.5816 2.4776
H 2.6132 0.2659 4.2724
H 1.9934 0.7717 5.8697
H 1.6139 -1.4357 0.0358
S 0.3693 -0.4567 4.6880
C 0.2021 -0.3517 2.9074
H -2.4651 -0.3129 -1.2332
N -0.8482 0.0755 -5.5128
H 1.7701 0.0833 -1.7423
C 1.1000 -1.0022 2.0671
O -0.7940 0.2478 5.2715
H -1.8655 0.9988 0.6082
H 1.4581 1.6363 4.3967
C 0.7772 0.0108 -2.1633
C 0.6154 0.0775 -3.5389
O -1.9892 0.0067 -5.9454
O 0.1539 0.1942 -6.2024
H -2.7656 -0.1764 -3.6958
C -1.7857 -0.1186 -3.2490
H 1.4566 0.1860 -4.2049
H -1.5613 0.8329 3.0784
C -1.0409 0.4293 1.0150
C -0.6679 0.0104 -4.0580
C 0.9297 -0.9168 0.6931